## Reaction enthalpies from bond strengths, calculated (gas phase, 298.15 K, bond dissociation enthalpies in kJ/mol, ±2 kJ/mol)

Fc1cncc(F)c1 + O -> Oc1cncc(F)c1 + F
Broken: C-F in Fc1cncc(F)c1 522.1, O-H in O 496.4
Formed: C-O in Oc1cncc(F)c1 465.2, F-H in F 570.3
ΔH = 1018.5 - 1035.5 = -17.0 kJ/mol

C#CC1C=N1 + ClCl -> C#CC1(Cl)C=N1 + Cl
Broken: C-H in C#CC1C=N1 408.3, Cl-Cl in ClCl 242.0
Formed: C-Cl in C#CC1(Cl)C=N1 334.8, H-Cl in Cl 431.1
ΔH = 650.3 - 765.9 = -115.6 kJ/mol

CSc1cccnc1 + CCl -> CSc1ccc(C)nc1 + Cl
Broken: C-H in CSc1cccnc1 451.0, C-Cl in CCl 349.7
Formed: C-C in CSc1ccc(C)nc1 419.1, H-Cl in Cl 431.1
ΔH = 800.7 - 850.2 = -49.5 kJ/mol